# Geometry, computed (gas phase, Å, at the energy minimum)

35
C12H15N5O3
H 1.706 0.035 3.531
H -0.617 0.764 -1.902
H 0.313 3.246 1.325
C -0.929 0.102 1.258
H -0.082 -1.417 2.495
N -2.636 1.719 -0.347
H -1.799 0.172 1.926
H -2.225 -0.476 -0.372
H 0.095 0.666 3.841
C 2.726 -2.159 -3.375
H 3.348 -1.909 -4.216
N 1.184 1.743 2.452
O -1.733 -2.092 0.759
C 1.357 -2.464 -1.697
C -0.003 -0.123 -1.889
C -1.516 2.175 0.068
C 0.252 -0.493 2.025
H 1.182 0.415 -3.581
N 0.367 -2.259 -0.779
H -1.234 3.203 -0.149
C 1.704 -1.533 -2.721
N -0.581 1.447 0.774
C 0.042 2.311 1.811
C 0.826 0.463 3.054
H 1.044 -0.754 1.319
H -0.700 2.528 2.590
H -1.033 -2.727 0.552
O -3.279 2.723 -1.115
O 2.965 -3.341 -2.799
C 0.976 -0.316 -2.812
C -0.267 -1.122 -0.881
H -4.119 2.309 -1.322
C -1.358 -0.886 0.139
H 1.922 1.604 1.771
N 2.104 -3.553 -1.731
SMILES: O/N=C/N1CNCC[C@@H]1[C@H](O)c1ccc2conc2n1